Electron affinities of radicals (calculated, isolated molecules, 298.15 K, from a machine-learned potential, ±2 kJ/mol)

radical: anion, electron affinity (kJ/mol)
[NH]c1ccc(C2NC(=O)NC2=O)cc1: [NH-]c1ccc(C2NC(=O)NC2=O)cc1, 207.9
Nc1ccc([C]2NC(=O)NC2=O)cc1: Nc1ccc(-[c-]2[nH]c(=O)[nH]c2=O)cc1, 175.2
Nc1ccc(C2[N]C(=O)NC2=O)cc1: Nc1ccc(C2[N-]C(=O)NC2=O)cc1, 323.3
Nc1ccc(C2NC(=O)[N]C2=O)cc1: Nc1ccc(C2NC(=O)[N-]C2=O)cc1, 388.2
O=C1[N]C(=O)C(B(O)O)N1: O=C1[N-]C(=O)C(B(O)O)N1, 416.8
O=C1N[C](B(O)O)C(=O)N1: O=c1[nH]c(=O)[c-](B(O)O)[nH]1, 223.1
[O]B(O)C1NC(=O)NC1=O: O=C1NC(=O)C(B([O-])O)N1, 380.2
O=C1[N]C(B(O)O)C(=O)N1: O=C1[N-]C(B(O)O)C(=O)N1, 338.5
O=C1[N]C(=O)C(C(F)(F)F)N1: O=C1[N-]C(=O)C(C(F)(F)F)N1, 428.8
O=C1N[C](C(F)(F)F)C(=O)N1: O=c1[nH]c(=O)[c-](C(F)(F)F)[nH]1, 248.9
O=C1[N]C(C(F)(F)F)C(=O)N1: O=C1[N-]C(C(F)(F)F)C(=O)N1, 367.4
O=C1[N]C(=O)C(C(F)F)N1: O=C1[N-]C(=O)C(C(F)F)N1, 419.5
O=C1N[C](C(F)F)C(=O)N1: O=c1[nH]c(=O)[c-](C(F)F)[nH]1, 234.8
O=C1[N]C(C(F)F)C(=O)N1: O=C1[N-]C(C(F)F)C(=O)N1, 349.6
O=C1[N]C(=O)C(C2CC2)N1: O=C1[N-]C(=O)C(C2CC2)N1, 387.4
O=C1N[C](C2CC2)C(=O)N1: O=c1[nH]c(=O)[c-](C2CC2)[nH]1, 155.4
O=C1[N]C(C2CC2)C(=O)N1: O=C1[N-]C(C2CC2)C(=O)N1, 319.6
O=C1[N]C(=O)C(C2CCC2)N1: O=C1[N-]C(=O)C(C2CCC2)N1, 387.0
O=C1N[C](C2CCC2)C(=O)N1: O=c1[nH]c(=O)[c-](C2CCC2)[nH]1, 160.7
O=C1[N]C(C2CCC2)C(=O)N1: O=C1[N-]C(C2CCC2)C(=O)N1, 316.1
O=C1[N]C(=O)C(CCl)N1: O=C1[N-]C(=O)C(CCl)N1, 414.4
O=C1[N]C(CCl)C(=O)N1: O=C1[N-]C(CCl)C(=O)N1, 333.8
O=C1[N]C(=O)C(CF)N1: O=C1[N-]C(=O)C(CF)N1, 410.8
O=C1N[C](CF)C(=O)N1: O=c1[nH]c(=O)[c-](CF)[nH]1, 209.7
O=C1[N]C(CF)C(=O)N1: O=C1[N-]C(CF)C(=O)N1, 328.9